Electron affinities of radicals (computed, gas phase, 298.15 K, machine-learned potential, ±0.03 eV):

radical: anion, electron affinity (eV)
N#Cc1ccc(C=NOC(=O)[CH]Br)cc1: N#Cc1ccc(C=NOC(=O)[CH-]Br)cc1, 2.598